# Computed effects of one substituent (isolated molecules, 298.15 K, from a machine-learned potential, ±2 kJ/mol)

## Bond dissociation enthalpy

{"substituent": "formyl", "molecule": "NCc1ccc2cccc(C=O)c2c1", "product": "NCc1ccc2cc[c]c(C=O)c2c1 + [H]", "bond_dissociation_enthalpy_kj_per_mol": 474}
{"substituent": "cyano", "molecule": "N#Cc1cccc2ccc(CN)cc12", "product": "N#Cc1[c]ccc2ccc(CN)cc12 + [H]", "bond_dissociation_enthalpy_kj_per_mol": 479}
{"substituent": "dimethylamino", "molecule": "CN(C)c1cccc2ccc(CN)cc12", "product": "CN(C)c1[c]ccc2ccc(CN)cc12 + [H]", "bond_dissociation_enthalpy_kj_per_mol": 469}
{"substituent": "methylthio", "molecule": "CSc1cccc2ccc(CN)cc12", "product": "CSc1[c]ccc2ccc(CN)cc12 + [H]", "bond_dissociation_enthalpy_kj_per_mol": 473}
{"substituent": "carboxy", "molecule": "NCc1ccc2cccc(C(=O)O)c2c1", "product": "NCc1ccc2cc[c]c(C(=O)O)c2c1 + [H]", "bond_dissociation_enthalpy_kj_per_mol": 473}
{"substituent": "acetoxy", "molecule": "CC(=O)Oc1cccc2ccc(CN)cc12", "product": "CC(=O)Oc1[c]ccc2ccc(CN)cc12 + [H]", "bond_dissociation_enthalpy_kj_per_mol": 480}
{"substituent": "amino", "molecule": "NCc1ccc2cccc(N)c2c1", "product": "NCc1ccc2cc[c]c(N)c2c1 + [H]", "bond_dissociation_enthalpy_kj_per_mol": 474}
{"substituent": "methoxy", "molecule": "COc1cccc2ccc(CN)cc12", "product": "COc1[c]ccc2ccc(CN)cc12 + [H]", "bond_dissociation_enthalpy_kj_per_mol": 472}
{"substituent": "phenyl", "molecule": "NCc1ccc2cccc(-c3ccccc3)c2c1", "product": "NCc1ccc2cc[c]c(-c3ccccc3)c2c1 + [H]", "bond_dissociation_enthalpy_kj_per_mol": 472}
{"substituent": "carbamoyl", "molecule": "NCc1ccc2cccc(C(N)=O)c2c1", "product": "NCc1ccc2cc[c]c(C(N)=O)c2c1 + [H]", "bond_dissociation_enthalpy_kj_per_mol": 466}
{"substituent": "isopropyl", "molecule": "CC(C)c1cccc2ccc(CN)cc12", "product": "CC(C)c1[c]ccc2ccc(CN)cc12 + [H]", "bond_dissociation_enthalpy_kj_per_mol": 466}
{"substituent": "hydroxy", "molecule": "NCc1ccc2cccc(O)c2c1", "product": "NCc1ccc2cc[c]c(O)c2c1 + [H]", "bond_dissociation_enthalpy_kj_per_mol": 475}

{"substituent": "propargyl", "molecule": "C#CCC(C=O)CC(=C)C", "product": "C#CC[CH]CC(=C)C + [CH]=O", "bond_dissociation_enthalpy_kj_per_mol": 347}
{"substituent": "trifluoromethoxy", "molecule": "C=C(C)CC(C=O)OC(F)(F)F", "product": "C=C(C)C[CH]OC(F)(F)F + [CH]=O", "bond_dissociation_enthalpy_kj_per_mol": 337}
{"substituent": "4-methylphenyl", "molecule": "C=C(C)CC(C=O)c1ccc(C)cc1", "product": "C=C(C)C[CH]c1ccc(C)cc1 + [CH]=O", "bond_dissociation_enthalpy_kj_per_mol": 297}
{"substituent": "H", "molecule": "C=C(C)CCC=O", "product": "[CH2]CC(=C)C + [CH]=O", "bond_dissociation_enthalpy_kj_per_mol": 351}
{"substituent": "cyclopropyl", "molecule": "C=C(C)CC(C=O)C1CC1", "product": "C=C(C)C[CH]C1CC1 + [CH]=O", "bond_dissociation_enthalpy_kj_per_mol": 335}
{"substituent": "4-pyridyl", "molecule": "C=C(C)CC(C=O)c1ccncc1", "product": "C=C(C)C[CH]c1ccncc1 + [CH]=O", "bond_dissociation_enthalpy_kj_per_mol": 296}

## Proton affinity

{"substituent": "hydroxymethyl", "molecule": "CC(=O)c1cccnc1CO", "product": "CC(=O)c1ccc[nH+]c1CO", "proton_affinity_kj_per_mol": 952}
{"substituent": "H", "molecule": "CC(=O)c1cccnc1", "product": "CC(=O)c1ccc[nH+]c1", "proton_affinity_kj_per_mol": 918}
{"substituent": "aminomethyl", "molecule": "CC(=O)c1cccnc1CN", "product": "CC(=O)c1ccc[nH+]c1CN", "proton_affinity_kj_per_mol": 978}
{"substituent": "methoxy", "molecule": "COc1ncccc1C(C)=O", "product": "COc1[nH+]cccc1C(C)=O", "proton_affinity_kj_per_mol": 904}
{"substituent": "isopropyl", "molecule": "CC(=O)c1cccnc1C(C)C", "product": "CC(=O)c1ccc[nH+]c1C(C)C", "proton_affinity_kj_per_mol": 949}
{"substituent": "methyl", "molecule": "CC(=O)c1cccnc1C", "product": "CC(=O)c1ccc[nH+]c1C", "proton_affinity_kj_per_mol": 939}
{"substituent": "4-chlorophenyl", "molecule": "CC(=O)c1cccnc1-c1ccc(Cl)cc1", "product": "CC(=O)c1ccc[nH+]c1-c1ccc(Cl)cc1", "proton_affinity_kj_per_mol": 933}
{"substituent": "nitro", "molecule": "CC(=O)c1cccnc1[N+](=O)[O-]", "product": "CC(=O)c1ccc[nH+]c1[N+](=O)[O-]", "proton_affinity_kj_per_mol": 862}
{"substituent": "acetoxy", "molecule": "CC(=O)Oc1ncccc1C(C)=O", "product": "CC(=O)Oc1[nH+]cccc1C(C)=O", "proton_affinity_kj_per_mol": 922}
{"substituent": "azidocarbonyl", "molecule": "CC(=O)c1cccnc1C(=O)N=[N+]=[N-]", "product": "CC(=O)c1ccc[nH+]c1C(=O)N=[N+]=[N-]", "proton_affinity_kj_per_mol": 917}
{"substituent": "acetyl", "molecule": "CC(=O)c1cccnc1C(C)=O", "product": "CC(=O)c1ccc[nH+]c1C(C)=O", "proton_affinity_kj_per_mol": 915}
{"substituent": "dimethylphosphoryl", "molecule": "CC(=O)c1cccnc1P(C)(C)=O", "product": "CC(=O)c1ccc[nH+]c1P(C)(C)=O", "proton_affinity_kj_per_mol": 962}